Reaction thermochemistry (computed, gas phase, 298.15 K, machine-learned potential, ±0.8 kcal/mol):

reaction,heat of reaction (kcal/mol)
CC(=O)OC=NC(=O)CCl + chlorine (ClCl) -> O=C(CCl)N=COC(=O)CCl + hydrogen chloride (Cl),-21.5
CC(=O)OC=NC(=O)CCl + water (O) -> acetic acid (CC(=O)O) + O=C(CCl)N=CO,-10.1
CC(=O)OC=NC(=O)CCl + water (O) -> CC(=O)OC=NC(=O)CO + hydrogen chloride (Cl),1.4
CC(=O)OC=NC(=O)CCl + chlorine (ClCl) -> CC(=O)OC=NC(=O)C(Cl)Cl + hydrogen chloride (Cl),-23.6
CC(=O)OC=NC(=O)CCl + methane (C) -> ethane (CC) + O=COC=NC(=O)CCl,11.7
CC(=O)OC=NC(=O)CCl + hydrogen ([H][H]) -> CC(=O)OCNC(=O)CCl,-35.3
COP(=O)(OC)OCCC(=O)O + chlorine (ClCl) -> COP(=O)(OCCl)OCCC(=O)O + hydrogen chloride (Cl),-28.3
COP(=O)(OC)OCCC(=O)O -> CCOP(=O)(OC)OC + carbon dioxide (O=C=O),-7.0
COP(=O)(OC)OCCC(=O)O + methanol (CO) -> COC(=O)CCOP(=O)(OC)OC + water (O),-4.8
COP(=O)(OC)OCCC(=O)O + chlorine (ClCl) -> COP(=O)(OC)OCC(Cl)C(=O)O + hydrogen chloride (Cl),-24.0
COP(=O)(OC)OCCC(=O)O + water (O) -> COP(=O)(O)OC + O=C(O)CCO,1.1
COP(=O)(OC)OCCC(=O)O + methylamine (CN) -> CNC(=O)CCOP(=O)(OC)OC + water (O),-7.7
COP(=O)(OC)OCCC(=O)O + water (O) -> methanol (CO) + COP(=O)(O)OCCC(=O)O,1.3
COP(=O)(OC)OCCC(=O)O + methane (C) -> CCCOP(=O)(OC)OC + formic acid (O=CO),9.5
COC(=O)c1ccncc1C(F)(F)F + methane (C) -> methyl formate (COC=O) + Cc1ccncc1C(F)(F)F,2.6
COC(=O)c1ccncc1C(F)(F)F + chlorine (ClCl) -> COC(=O)c1c(Cl)cncc1C(F)(F)F + hydrogen chloride (Cl),-25.6
COC(=O)c1ccncc1C(F)(F)F + nitric acid (O[N+](=O)[O-]) -> COC(=O)c1ccnc([N+](=O)[O-])c1C(F)(F)F + water (O),-20.6
COC(=O)c1ccncc1C(F)(F)F + chlorine (ClCl) -> O=C(OCCl)c1ccncc1C(F)(F)F + hydrogen chloride (Cl),-27.3
COC(=O)c1ccncc1C(F)(F)F + methane (C) -> COC(=O)c1ccncc1C + fluoroform (FC(F)F),-0.3
COC(=O)c1ccncc1C(F)(F)F + nitric acid (O[N+](=O)[O-]) -> COC(=O)c1c([N+](=O)[O-])cncc1C(F)(F)F + water (O),-22.9
COC(=O)c1ccncc1C(F)(F)F + chlorine (ClCl) -> COC(=O)c1cc(Cl)ncc1C(F)(F)F + hydrogen chloride (Cl),-29.7
COC(=O)c1ccncc1C(F)(F)F + water (O) -> methanol (CO) + O=C(O)c1ccncc1C(F)(F)F,6.3
CC(=O)OC(N)C(=O)OC[N+](=O)[O-] + 3 hydrogen ([H][H]) -> CC(=O)OC(N)C(=O)OCN + 2 water (O),-111.7
CC(=O)OC(N)C(=O)OC[N+](=O)[O-] + water (O) -> CC(=O)OC(N)C(=O)O + O=[N+]([O-])CO,-0.4
CC(=O)OC(N)C(=O)OC[N+](=O)[O-] + chlorine (ClCl) -> CC(=O)OC(N)(Cl)C(=O)OC[N+](=O)[O-] + hydrogen chloride (Cl),-26.6
CC(=O)OC(N)C(=O)OC[N+](=O)[O-] + water (O) -> acetic acid (CC(=O)O) + NC(O)C(=O)OC[N+](=O)[O-],1.8
CC(=O)OC(N)C(=O)OC[N+](=O)[O-] + chlorine (ClCl) -> NC(OC(=O)CCl)C(=O)OC[N+](=O)[O-] + hydrogen chloride (Cl),-22.7
CC(=O)OC(N)C(=O)OC[N+](=O)[O-] + methane (C) -> CC(=O)OC(C)N + O=COC[N+](=O)[O-],4.3
COC(=O)c1cccc(C=CC[N+](=O)[O-])c1 + hydrogen bromide (Br) -> COC(=O)c1cccc(CC(Br)C[N+](=O)[O-])c1,-14.8
COC(=O)c1cccc(C=CC[N+](=O)[O-])c1 + water (O) -> COC(=O)c1cccc(CC(O)C[N+](=O)[O-])c1,-10.6
COC(=O)c1cccc(C=CC[N+](=O)[O-])c1 + water (O) -> COC(=O)c1cccc(C(O)CC[N+](=O)[O-])c1,-10.0
COC(=O)c1cccc(C=CC[N+](=O)[O-])c1 + methane (C) -> C=CC[N+](=O)[O-] + COC(=O)c1cccc(C)c1,6.9
COC(=O)c1cccc(C=CC[N+](=O)[O-])c1 + chlorine (ClCl) -> COC(=O)c1cc(C=CC[N+](=O)[O-])ccc1Cl + hydrogen chloride (Cl),-23.9
COC(=O)c1cccc(C=CC[N+](=O)[O-])c1 + nitric acid (O[N+](=O)[O-]) -> COC(=O)c1cccc(C=CC[N+](=O)[O-])c1[N+](=O)[O-] + water (O),-21.7
COC(=O)c1cccc(C=CC[N+](=O)[O-])c1 + hydrogen chloride (Cl) -> COC(=O)c1cccc(CC(Cl)C[N+](=O)[O-])c1,-12.7
COC(=O)c1cccc(C=CC[N+](=O)[O-])c1 + 3 hydrogen ([H][H]) -> COC(=O)c1cccc(C=CCN)c1 + 2 water (O),-103.9
CS(=O)(=O)COC(=O)COS(=O)(=O)O + methane (C) -> CC(=O)OCS(C)(=O)=O + COS(=O)(=O)O,4.7
CS(=O)(=O)COC(=O)COS(=O)(=O)O + chlorine (ClCl) -> CS(=O)(=O)C(Cl)OC(=O)COS(=O)(=O)O + hydrogen chloride (Cl),-26.1
CS(=O)(=O)COC(=O)COS(=O)(=O)O + water (O) -> CS(=O)(=O)COC(=O)CO + O=S(=O)(O)O,6.4
CS(=O)(=O)COC(=O)COS(=O)(=O)O + chlorine (ClCl) -> CS(=O)(=O)COC(=O)C(Cl)OS(=O)(=O)O + hydrogen chloride (Cl),-23.9
CS(=O)(=O)COC(=O)COS(=O)(=O)O + methane (C) -> CCOS(=O)(=O)O + CS(=O)(=O)COC=O,9.6
CS(=O)(=O)COC(=O)COS(=O)(=O)O + water (O) -> CS(=O)(=O)CO + O=C(O)COS(=O)(=O)O,0.3